**Calculated deprotonation enthalpies (gas phase, 298.15 K, from a machine-learned potential, ±1.8 kJ/mol)**

N#CC1CCN1

ion formed: atom; deprotonation enthalpy (kJ/mol)
N#CC1CC[N-]1: N; 1579.6
N#C[C-]1CCN1: C; 1584.4

NC1CCN1

[NH-]C1CCN1: N; 1621.0
NC1CC[N-]1: N; 1632.1

O=C(O)C1CCN1

O=C([O-])C1CCN1: O; 1423.4
O=C(O)[C-]1CCN1: C; 1570.6

O=C(O)CC1CCN1

O=C([O-])CC1CCN1: O; 1435.9
O=C(O)[CH-]C1CCN1: C; 1524.8

O=CC1CCN1

O=C[C-]1CCN1: C; 1543.1
O=CC1CC[N-]1: N; 1595.5

OC1CCN1

[O-]C1CCN1: O; 1547.2
OC1CC[N-]1: N; 1611.0

OCC1CCN1

[O-]CC1CCN1: O; 1558.7
OCC1CC[N-]1: N; 1599.7